Calculated conformers of CC(=O)N/C=C\[C@@H]1C[C@@H]1OC(F)(F)F (isolated molecules, atoms numbered as in the SMILES, hydrogens last, ±0.4 kJ/mol):

conformer: shape | energy above the lowest (kJ/mol)
1: C1-C2-N4-C5 173°; C2-N4-C5-C6 177°; C5-C6-C7-C8 174°; C8-C9-O10-C11 -169°; C9-O10-C11-F12 175° | 0.00
2: C1-C2-N4-C5 177°; C2-N4-C5-C6 178°; C5-C6-C7-C8 132°; C8-C9-O10-C11 82°; C9-O10-C11-F12 55° | 0.23
3: C1-C2-N4-C5 -179°; C2-N4-C5-C6 180°; C5-C6-C7-C8 -60°; C8-C9-O10-C11 -169°; C9-O10-C11-F12 178° | 0.32
4: C1-C2-N4-C5 0°; C2-N4-C5-C6 -179°; C5-C6-C7-C8 -63°; C8-C9-O10-C11 -169°; C9-O10-C11-F12 179° | 4.59